# Calculated vibrations (gas phase, harmonic)

## CC[C@@H]1CC[C@H](S(C)(=O)=O)[C@H]1C(=O)Oc1nnno1, C10H15N3O5S

Harmonic vibrations (cm^-1): 14, 26, 34, 50, 59, 78, 90, 96, 135, 145, 190, 209, 214, 234, 240, 255, 266, 329, 341, 394, 419, 426, 456, 500, 530, 536, 623, 674, 689, 697, 716, 742, 750, 778, 782, 851, 876, 899, 943, 957, 964, 972, 982, 987, 1004, 1021, 1050, 1069, 1092, 1101, 1114, 1128, 1146, 1164, 1181, 1192, 1218, 1250, 1285, 1294, 1319, 1333, 1345, 1353, 1355, 1367, 1376, 1389, 1404, 1414, 1421, 1425, 1462, 1463, 1489, 1496, 1505, 1510, 1516, 1613, 1853, 3009, 3030, 3041, 3046, 3062, 3066, 3073, 3075, 3093, 3113, 3116, 3123, 3126, 3168, 3176
Zero-point energy: 166.1 kcal/mol
Entropy at 298.15 K (vibrations below 60 cm^-1 counted as 60): 594.1 J/(mol K)
Rotational constants (GHz): 0.487, 0.239, 0.176

## C[P@@](COC(=O)[C@@]12CC[C@@H]1OCNC2)[C@H]1OC[C@@H](C(=O)O)S1, C13H20NO6PS

Harmonic vibrations (cm^-1): 8, 25, 32, 38, 49, 62, 84, 112, 130, 142, 160, 170, 189, 200, 208, 231, 237, 250, 295, 310, 326, 358, 378, 395, 404, 420, 458, 464, 519, 528, 555, 562, 600, 640, 647, 657, 690, 706, 727, 736, 740, 769, 814, 817, 831, 858, 861, 867, 896, 913, 919, 935, 959, 965, 968, 975, 996, 1006, 1016, 1052, 1094, 1095, 1100, 1126, 1137, 1142, 1182, 1191, 1192, 1201, 1203, 1235, 1252, 1260, 1268, 1282, 1284, 1292, 1294, 1324, 1331, 1338, 1354, 1362, 1369, 1380, 1398, 1399, 1424, 1462, 1468, 1471, 1481, 1490, 1497, 1509, 1511, 1518, 1769, 1831, 3019, 3022, 3024, 3041, 3048, 3068, 3073, 3083, 3086, 3103, 3108, 3125, 3130, 3134, 3136, 3141, 3149, 3174, 3523, 3770
Zero-point energy: 212.1 kcal/mol
Entropy at 298.15 K (vibrations below 60 cm^-1 counted as 60): 644.9 J/(mol K)
Rotational constants (GHz): 0.416, 0.157, 0.140